Bonds broken and formed (computed, gas phase, 298.15 K, bond dissociation enthalpies in kJ/mol, ±2 kJ/mol):

CSc1cccc(NCNC(C)=O)c1 + hydrogen bromide (Br) → CC(=O)NCBr + CSc1cccc(N)c1: ΔH 14.7 kJ/mol
  broken: C-N in CSc1cccc(NCNC(C)=O)c1 295.1, Br-H in hydrogen bromide (Br) 364.7
  formed: C-Br in CC(=O)NCBr 269.9, N-H in CSc1cccc(N)c1 375.2

O=CCNS(=O)(=O)CC(=O)O + hydrogen ([H][H]) → O=CCNS(=O)(=O)CC=O + water (O): ΔH 21.6 kJ/mol
  broken: C-O in O=CCNS(=O)(=O)CC(=O)O 459.9, H-H in hydrogen ([H][H]) 435.4
  formed: C-H in O=CCNS(=O)(=O)CC=O 377.3, O-H in water (O) 496.4